Bond strengths, computed (gas phase, 298.15 K, some bonds left out, ±1.9 kJ/mol):

**CC(C)C(C)CCS**

bond  radicals formed          bond dissociation enthalpy (kJ/mol)
C-S   [CH2]CC(C)C(C)C + [SH]   313
C-C   [CH2]C(C)C(C)C + [CH2]S  346
C-C   C[CH]C + C[CH]CCS        353
C-C   C[CH]C(C)C + [CH2]CS     358
C-C   CC(C)[CH]CCS + [CH3]     364
S-H   CC(C)C(C)CC[S] + [H]     364
C-C   [CH3] + C[CH]C(C)CCS     365
C-H   CC(C)C(C)C[CH]S + [H]    390
C-H   C[C](C)C(C)CCS + [H]     399
C-H   C[C](CCS)C(C)C + [H]     403
C-H   CC(C)C(C)[CH]CS + [H]    407
C-H   [CH2]C(CCS)C(C)C + [H]   423
C-H   [CH2]C(C)C(C)CCS + [H]   424

**C=CC(OC=N)C(F)F**

bond  radicals formed           bond dissociation enthalpy (kJ/mol)
C-O   C=C[CH]C(F)F + N=C[O]     280
C-C   C=C[CH]OC=N + F[CH]F      322
C-H   C=C[C](OC=N)C(F)F + [H]   373
C-C   [CH]=C + N=CO[CH]C(F)F    416
C-O   C=CC([O])C(F)F + [CH]=N   417
N-H   C=CC(OC=[N])C(F)F + [H]   418
C-H   C=CC(O[C]=N)C(F)F + [H]   426
C-H   C=CC(OC=N)[C](F)F + [H]   429
C-H   C=[C]C(OC=N)C(F)F + [H]   462
C-H   [CH]=CC(OC=N)C(F)F + [H]  467
C-F   C=CC([CH]F)OC=N + [F]     502

**FC(F)C1OC1Cl**

bond  radicals formed       bond dissociation enthalpy (kJ/mol)
C-Cl  FC(F)C1[CH]O1 + [Cl]  368
C-C   F[CH]F + ClC1[CH]O1   407
C-H   F[C](F)C1OC1Cl + [H]  421
C-H   FC(F)C1O[C]1Cl + [H]  429
C-H   FC(F)[C]1OC1Cl + [H]  441
C-F   [F] + F[CH]C1OC1Cl    485

**COC(C)(C)CSC**

bond  radicals formed         bond dissociation enthalpy (kJ/mol)
C-S   COC(C)(C)C[S] + [CH3]   304
C-S   [CH2]C(C)(C)OC + C[S]   305
C-C   CO[C](C)C + [CH2]SC     322
C-O   [CH3] + CSCC(C)(C)[O]   342
C-O   C[O] + CSC[C](C)C       349
C-C   CO[C](C)CSC + [CH3]     349
C-H   COC(C)(C)[CH]SC + [H]   385
C-H   [CH2]SCC(C)(C)OC + [H]  392
C-H   [CH2]OC(C)(C)CSC + [H]  400
C-H   [CH2]C(C)(CSC)OC + [H]  426

**O=[N+]([O-])N1C=CC=CC1**

bond  radicals formed                  bond dissociation enthalpy (kJ/mol)
N-N   O=[N+][O-] + C1=CC[N]C=C1        111
C-H   O=[N+]([O-])N1[CH]C=CC=C1 + [H]  287
C-H   O=[N+]([O-])N1C=C[C]=CC1 + [H]   472
C-H   O=[N+]([O-])N1C=CC=[C]C1 + [H]   473
C-H   O=[N+]([O-])N1[C]=CC=CC1 + [H]   474

**CC(N)C(=O)NCF**

bond  radicals formed          bond dissociation enthalpy (kJ/mol)
C-C   [CH3] + N[CH]C(=O)NCF    307
C-H   C[C](N)C(=O)NCF + [H]    343
C-N   C[CH]C(=O)NCF + [NH2]    344
C-C   C[CH]N + O=[C]NCF        350
C-N   CC(N)[C]=O + [NH]CF      406
C-H   CC(N)C(=O)N[CH]F + [H]   413
N-H   CC([NH])C(=O)NCF + [H]   421
C-H   [CH2]C(N)C(=O)NCF + [H]  428
C-N   CC(N)C([NH])=O + [CH2]F  431
C-F   [CH2]NC(=O)C(C)N + [F]   456
N-H   CC(N)C(=O)[N]CF + [H]    467

**Cc1nnn[nH]1**

bond  radicals formed        bond dissociation enthalpy (kJ/mol)
C-H   [CH2]c1nnn[nH]1 + [H]  393
N-H   CC1=NN=N[N]1 + [H]     451
C-C   [CH3] + [c]1nnn[nH]1   482

**CC(=O)CCC(C)CN**

bond  radicals formed            bond dissociation enthalpy (kJ/mol)
C-C   C[CH]CCC(C)=O + [CH2]N     341
C-C   C[C]=O + [CH2]CC(C)CN      354
C-C   [CH2]C(C)=O + [CH2]C(C)CN  354
C-C   [CH3] + CC(CN)CC[C]=O      356
C-N   [CH2]C(C)CCC(C)=O + [NH2]  362
C-C   CC(=O)CC[CH]CN + [CH3]     371
C-C   [CH2]CC(C)=O + C[CH]CN     372
C-H   CC(=O)[CH]CC(C)CN + [H]    385
C-H   CC(=O)CCC(C)[CH]N + [H]    390
C-H   [CH2]C(=O)CCC(C)CN + [H]   403
C-H   C[C](CN)CCC(C)=O + [H]     407
C-H   CC(=O)C[CH]C(C)CN + [H]    415
N-H   CC(=O)CCC(C)C[NH] + [H]    417
C-H   [CH2]C(CN)CCC(C)=O + [H]   423